## Heats of reaction, computed (gas phase, 298.15 K, from a machine-learned potential, ±0.6 kcal/mol)

reaction	type	ΔH (kcal/mol)
Nc1ccsc1 + nitric acid, O[N+](=O)[O-] ⇌ Nc1csc([N+](=O)[O-])c1 + water, O	nitration of the aromatic ring with nitric acid	-26.9
Nc1ccsc1 + chlorine, ClCl ⇌ Nc1cscc1Cl + hydrogen chloride, Cl	chlorination of the aromatic ring	-29.0
Nc1ccsc1 + chlorine, ClCl ⇌ Nc1csc(Cl)c1 + hydrogen chloride, Cl	chlorination of the aromatic ring	-25.5
Nc1ccsc1 + nitric acid, O[N+](=O)[O-] ⇌ Nc1cscc1[N+](=O)[O-] + water, O	nitration of the aromatic ring with nitric acid	-31.0
Nc1cscc1C1CC1 + nitric acid, O[N+](=O)[O-] ⇌ Nc1csc([N+](=O)[O-])c1C1CC1 + water, O	nitration of the aromatic ring with nitric acid	-25.5
Nc1cscc1C1CC1 + hydrogen, [H][H] ⇌ CC(C)c1cscc1N	opening of the three-membered ring with hydrogen	-36.1
Nc1cscc1C1CC1 + chlorine, ClCl ⇌ Nc1cscc1C1(Cl)CC1 + hydrogen chloride, Cl	chlorination of a saturated carbon	-29.7
Nc1cscc1C1CC1 + chlorine, ClCl ⇌ Nc1csc(Cl)c1C1CC1 + hydrogen chloride, Cl	chlorination of the aromatic ring	-25.4
Nc1cscc1C1CC1 + chlorine, ClCl ⇌ Nc1cscc1C1CC1Cl + hydrogen chloride, Cl	chlorination of a saturated carbon	-28.3
Nc1cscc1C1CC1 + nitric acid, O[N+](=O)[O-] ⇌ Nc1c(C2CC2)csc1[N+](=O)[O-] + water, O	nitration of the aromatic ring with nitric acid	-33.7
Nc1cscc1C1CC1 + chlorine, ClCl ⇌ Nc1c(C2CC2)csc1Cl + hydrogen chloride, Cl	chlorination of the aromatic ring	-27.2
Nc1cscc1C1CC1 + hydrogen, [H][H] ⇌ CCCc1cscc1N	opening of the three-membered ring with hydrogen	-35.2
Nc1cscc1CO + nitric acid, O[N+](=O)[O-] ⇌ Nc1csc([N+](=O)[O-])c1CO + water, O	nitration of the aromatic ring with nitric acid	-25.7
Nc1cscc1CO + nitric acid, O[N+](=O)[O-] ⇌ Nc1c(CO)csc1[N+](=O)[O-] + water, O	nitration of the aromatic ring with nitric acid	-32.9
Nc1cscc1CO + chlorine, ClCl ⇌ Nc1cscc1C(O)Cl + hydrogen chloride, Cl	chlorination of a saturated carbon	-33.8
Nc1cscc1CO + methane, C ⇌ methanol, CO + Cc1cscc1N	exchange of groups with methane	6.6
Nc1cscc1CO + chlorine, ClCl ⇌ Nc1csc(Cl)c1CO + hydrogen chloride, Cl	chlorination of the aromatic ring	-25.9
Nc1cscc1CO ⇌ Nc1cscc1C=O + hydrogen, [H][H]	loss of hydrogen from the alcohol	13.0
Nc1cscc1CO + chlorine, ClCl ⇌ Nc1c(CO)csc1Cl + hydrogen chloride, Cl	chlorination of the aromatic ring	-27.0
Nc1cscc1F + nitric acid, O[N+](=O)[O-] ⇌ Nc1csc([N+](=O)[O-])c1F + water, O	nitration of the aromatic ring with nitric acid	-22.7
Nc1cscc1F + chlorine, ClCl ⇌ Nc1c(F)csc1Cl + hydrogen chloride, Cl	chlorination of the aromatic ring	-26.3
Nc1cscc1F + chlorine, ClCl ⇌ Nc1csc(Cl)c1F + hydrogen chloride, Cl	chlorination of the aromatic ring	-23.7
Nc1cscc1F + nitric acid, O[N+](=O)[O-] ⇌ Nc1c(F)csc1[N+](=O)[O-] + water, O	nitration of the aromatic ring with nitric acid	-31.9